Calculated forces (hartree/bohr, ±0.00018) and positions (bohr), a distorted molecule. Atoms in the order of the SMILES, hydrogens last

CC(=O)CC1=C[C@@H]1OC(C)=O

Energy above the relaxed shape: 0.0123 hartree

atom Fx Fy Fz x y z
C1 0.0287 -0.0267 0.0221 0.218 1.315 -5.009
C2 -0.0236 -0.0327 -0.0441 -0.960 1.638 -2.444
O3 0.0096 0.0287 0.0324 -0.518 3.363 -1.106
C4 -0.0227 0.0368 0.0110 -3.023 -0.361 -1.901
C5 0.0216 -0.0200 -0.0001 -3.238 -0.787 0.813
C6 -0.0404 0.0285 0.0275 -4.042 -0.589 3.110
C7 0.0222 -0.0137 0.0037 -1.779 -2.052 2.842
O8 -0.0184 -0.0036 -0.0018 0.599 -0.918 3.736
C9 0.0059 0.0199 0.0165 2.463 -1.005 2.053
C10 0.0192 -0.0052 0.0245 4.687 0.501 2.952
O11 -0.0017 -0.0122 -0.0196 2.331 -2.007 0.032
H12 -0.0132 -0.0001 -0.0100 -1.089 0.912 -6.482
H13 -0.0113 0.0132 -0.0025 1.488 -0.382 -4.835
H14 0.0055 0.0133 -0.0071 1.408 2.893 -5.387
H15 0.0055 -0.0181 -0.0072 -2.689 -2.032 -2.947
H16 0.0142 -0.0036 -0.0021 -4.857 0.471 -2.541
H17 0.0175 -0.0125 -0.0144 -5.448 0.287 4.417
H18 -0.0041 0.0068 -0.0027 -1.618 -4.097 3.110
H19 -0.0054 0.0043 0.0032 6.344 -0.025 1.823
H20 -0.0083 0.0040 -0.0277 5.121 0.130 5.028
H21 -0.0009 -0.0071 -0.0017 4.305 2.533 2.769